Geometry and vibrations (calculated, gas phase, Å, at the energy minimum):

OCC[C@@H]1CCCN1, C6H13NO:

Frequencies (harmonic, cm-1): 53, 83, 184, 230, 272, 345, 427, 505, 584, 692, 700, 801, 851, 866, 894, 916, 930, 949, 973, 1028, 1046, 1069, 1101, 1118, 1135, 1199, 1215, 1243, 1267, 1279, 1309, 1325, 1335, 1357, 1377, 1394, 1400, 1463, 1469, 1495, 1496, 1506, 1518, 1523, 2973, 3023, 3046, 3051, 3052, 3055, 3075, 3083, 3103, 3114, 3122, 3511, 3618
Zero-point energy: 5.254 eV
Entropy at 298.15 K (vibrations below 60 cm^-1 counted as 60): 369.3 J/(mol K)
Rotational constants (GHz): 4.011, 1.382, 1.147

21
C6H13NO
H -3.3685 0.3940 -0.5553
H -1.5803 0.3316 1.5825
H 0.8658 -0.9483 -1.7402
H 0.1187 1.6526 -0.5968
C 2.1190 -0.7398 0.0208
H 1.5930 -0.8756 2.1610
H -1.3704 0.1992 -1.8993
O -2.4960 0.2959 1.2632
H 0.4801 -1.6953 1.0664
C 0.0982 0.5801 -0.3959
C 1.2647 -0.1524 -1.1102
C 1.1281 -0.8243 1.1791
H -2.3480 1.7805 -0.1784
H 0.8509 1.1651 1.4119
H 1.8347 0.5165 -1.7520
C -1.2617 0.0402 -0.8229
N 0.3061 0.3861 1.0630
H -1.2977 -1.0394 -0.6520
H 2.5634 -1.6992 -0.2388
C -2.4271 0.6885 -0.0926
H 2.9269 -0.0561 0.2866

CC(=O)NCC(=O)OC(=O)Cc1cccs1, C10H11NO4S:

Frequencies (harmonic, cm-1): 24, 48, 53, 62, 64, 83, 100, 109, 133, 188, 222, 257, 277, 284, 362, 401, 420, 477, 494, 522, 534, 576, 611, 636, 638, 676, 706, 712, 759, 784, 812, 858, 870, 877, 926, 951, 961, 990, 1055, 1063, 1066, 1094, 1129, 1135, 1174, 1203, 1270, 1278, 1306, 1327, 1343, 1384, 1394, 1404, 1449, 1472, 1475, 1476, 1488, 1547, 1576, 1753, 1803, 1866, 3049, 3071, 3090, 3121, 3140, 3150, 3178, 3217, 3229, 3255, 3663
Zero-point energy: 5.526 eV
Entropy at 298.15 K (vibrations below 60 cm^-1 counted as 60): 543.3 J/(mol K)
Rotational constants (GHz): 0.760, 0.390, 0.321

27
C10H11NO4S
H 2.9297 0.1174 -3.2156
H -1.4523 -2.6066 -1.1764
C -1.3672 -1.5399 -1.3829
O -1.4241 -1.2515 0.9505
N -0.7052 1.4719 1.2056
C -1.5921 0.9111 2.1823
H 1.4615 2.9792 0.3980
O -2.7771 0.0780 -0.2758
O 1.0836 0.5117 2.1638
C -1.9481 -0.7887 -0.2118
C 0.6334 1.2218 1.2827
H -1.2447 1.1394 3.1876
H 1.0959 -2.0247 0.0880
C 2.1910 -0.3438 -2.5827
S 0.5365 -0.2995 -3.0158
C 1.1646 -1.4874 -0.8458
C 0.0748 -1.1847 -1.6158
H -1.9725 -1.3021 -2.2533
H -1.0883 1.9362 0.4032
H -2.5850 1.3314 2.0456
H 1.0908 1.6980 -0.7640
H 2.4915 1.5362 0.3113
C 2.3802 -1.0064 -1.4035
O -2.0611 -1.2545 3.0855
C -1.7378 -0.5988 2.1507
H 3.3480 -1.1456 -0.9476
C 1.4741 1.9019 0.2360

C=Cc1ncccc1C#CC, C10H9N:

Frequencies (harmonic, cm-1): 8, 75, 81, 87, 175, 222, 268, 290, 387, 401, 428, 451, 553, 572, 599, 651, 695, 808, 823, 826, 961, 968, 985, 996, 1022, 1042, 1054, 1057, 1092, 1128, 1192, 1258, 1290, 1322, 1330, 1419, 1431, 1472, 1488, 1490, 1491, 1596, 1626, 1678, 2302, 3048, 3122, 3125, 3158, 3172, 3192, 3199, 3216, 3257
Zero-point energy: 4.313 eV
Entropy at 298.15 K (vibrations below 60 cm^-1 counted as 60): 427.8 J/(mol K)
Rotational constants (GHz): 1.629, 0.813, 0.544

20
C10H9N
H 0.8703 -0.2357 -3.5743
C 1.5580 2.4738 0.4643
H -3.0669 -1.6959 2.7791
C -1.3322 -1.2423 1.6744
H 1.9880 3.3208 0.9773
H -2.5173 -2.9818 1.7044
C 0.2145 0.4868 0.4193
H 0.5229 1.6790 2.1756
H -1.6482 -2.6544 3.2038
C 1.8077 2.2661 -0.8895
N 1.3117 1.2461 -1.5813
C -0.0140 -0.7534 -1.7378
C 0.5249 0.3627 -0.9499
C -0.6246 -0.4566 1.0891
C 0.7495 1.5678 1.1250
C -2.1860 -2.1934 2.3774
H -0.6473 -1.4495 -1.2050
C 0.2387 -0.9284 -3.0376
H 2.4357 2.9534 -1.4421
H -0.1852 -1.7652 -3.5722

O=C(Cc1ccc(F)cc1)SCC1CC1, C12H13FOS:

Frequencies (harmonic, cm-1): 16, 20, 40, 56, 75, 93, 165, 180, 228, 268, 307, 354, 381, 412, 422, 425, 454, 504, 523, 605, 644, 690, 728, 738, 780, 791, 800, 830, 847, 850, 866, 879, 945, 949, 957, 979, 993, 1036, 1049, 1059, 1076, 1115, 1129, 1150, 1178, 1202, 1214, 1224, 1226, 1261, 1266, 1282, 1304, 1321, 1345, 1412, 1450, 1453, 1476, 1478, 1519, 1551, 1644, 1658, 1735, 3061, 3062, 3120, 3122, 3142, 3147, 3184, 3184, 3192, 3216, 3217, 3230, 3243
Zero-point energy: 6.058 eV
Entropy at 298.15 K (vibrations below 60 cm^-1 counted as 60): 509.8 J/(mol K)
Rotational constants (GHz): 0.845, 0.274, 0.242

28
C12H13FOS
C -0.7730 -1.4611 1.5529
F 2.6937 -2.6460 3.4100
C 1.5619 -2.2546 2.8010
H 1.9408 1.9570 -3.7202
H 0.5632 3.1459 -3.7466
C -1.6894 -0.3346 -0.4531
H -2.6024 -0.3428 1.4944
H 2.2753 2.4249 -1.2607
H 1.7995 -3.6718 1.2204
C 1.1385 2.4309 -3.1767
H -1.6316 1.1866 -2.6948
C 0.4061 1.6162 -2.1481
H -1.3439 2.8564 -2.1741
O -1.4128 -0.9428 -1.4594
C -1.0730 1.8143 -2.0027
H 0.7400 0.5985 -2.0054
S -1.6768 1.4284 -0.3399
C -2.0360 -1.0188 0.8552
H -0.9506 -0.0490 3.1574
H -0.2994 -2.9492 0.0833
H 0.8910 3.6053 -1.3070
C 1.3360 2.7067 -1.7099
C -0.3563 -0.8454 2.7299
C 0.8159 -1.2396 3.3674
C 0.0099 -2.4793 1.0068
H -2.6590 -1.8782 0.6091
H 1.1488 -0.7740 4.2829
C 1.1838 -2.8841 1.6278

CSc1cccc(C(F)F)c1S, C8H8F2S2:

Frequencies (harmonic, cm-1): 50, 67, 85, 148, 156, 172, 197, 238, 276, 305, 334, 370, 405, 464, 478, 520, 564, 583, 707, 721, 746, 763, 807, 874, 947, 961, 982, 997, 999, 1069, 1089, 1129, 1140, 1173, 1213, 1279, 1291, 1354, 1384, 1400, 1450, 1473, 1487, 1492, 1610, 1627, 2631, 3049, 3095, 3146, 3151, 3193, 3207, 3222
Zero-point energy: 3.860 eV
Entropy at 298.15 K (vibrations below 60 cm^-1 counted as 60): 457.6 J/(mol K)
Rotational constants (GHz): 1.185, 0.515, 0.392

20
C8H8F2S2
C -0.2697 -0.4135 -0.4359
H 0.4080 3.2631 -0.7474
C -0.7724 0.7347 0.2061
S -0.4179 -0.6675 -2.1735
H 1.0223 -2.0023 2.2726
F 1.3123 -3.5415 0.5714
H 0.2879 2.1214 -2.1144
H 0.1618 -3.0988 -0.9869
H -0.6825 3.6096 -2.1069
H -1.4329 0.2035 -2.3060
C 0.0188 -0.1034 2.3366
H -1.0285 1.7528 2.0619
C 0.9012 -2.6268 -0.3405
F 1.9848 -2.3246 -1.1116
C 0.5245 -1.2307 1.7053
C -0.2553 2.8243 -1.4874
S -1.6430 2.0036 -0.6672
H 0.1276 0.0178 3.4044
C -0.6278 0.8686 1.5869
C 0.3807 -1.3903 0.3324